Calculated electron affinities of radicals (gas phase, 298.15 K, machine-learned potential, ±2 kJ/mol)

| radical | anion | electron affinity (kJ/mol) |
| --- | --- | --- |
| Cc1cc(C([NH])=O)no1 | Cc1cc(C([NH-])=O)no1 | 308 |